## Computed heats of reaction (gas phase, 298.15 K, from a machine-learned potential, ±4 kJ/mol)

| reaction | heat of reaction (kJ/mol) |
| --- | --- |
| CC(C)(C)CCc1cccc(C(C)(C)C)c1 + O[N+](=O)[O-] ⇌ CC(C)(C)CCc1cc(C(C)(C)C)ccc1[N+](=O)[O-] + O | -124.2 |
| CC(C)(C)CCc1cccc(C(C)(C)C)c1 + ClCl ⇌ CC(C)(C)CCc1cc(C(C)(C)C)ccc1Cl + Cl | -127.6 |
| CC(C)(C)CCc1cccc(C(F)(F)F)c1 + C ⇌ CC + CC(C)CCc1cccc(C(F)(F)F)c1 | 19.5 |
| CC(C)(C)CCc1cccc(C(F)(F)F)c1 + ClCl ⇌ CC(C)(C)C(Cl)Cc1cccc(C(F)(F)F)c1 + Cl | -127.8 |
| CC(C)(C)CCc1cccc(CN)c1 + ClCl ⇌ CC(C)(C)CCc1ccc(Cl)c(CN)c1 + Cl | -124.9 |
| CC(C)(C)CCc1cccc(CN)c1 + ClCl ⇌ CC(C)(C)CCc1cc(CN)ccc1Cl + Cl | -126.5 |
| CC(C)(C)CCc1cccc(CO)c1 ⇌ CC(C)(C)CCc1cccc(C=O)c1 + [H][H] | 56.3 |
| CC(C)(C)CCc1cccc(CO)c1 + O[N+](=O)[O-] ⇌ CC(C)(C)CCc1cc(CO)cc([N+](=O)[O-])c1 + O | -128.8 |